**Computed bonds broken and formed (gas phase, 298.15 K, bond dissociation enthalpies in kcal/mol, ±0.5 kcal/mol)**

O=C1OCC([N+](=O)[O-])C1Cl + Cl (hydrogen chloride) -> O=C1OC(Cl)C([N+](=O)[O-])C1Cl + [H][H] (hydrogen); broken C-H in O=C1OCC([N+](=O)[O-])C1Cl 97.2, Cl-H in Cl (hydrogen chloride) 103.0; formed C-Cl in O=C1OC(Cl)C([N+](=O)[O-])C1Cl 79.3, H-H in [H][H] (hydrogen) 104.1; ΔH 200.2 - 183.4 = 16.8 kcal/mol